## Calculated reaction enthalpies from bond strengths (gas phase, 298.15 K, bond dissociation enthalpies in kJ/mol, from a machine-learned potential, ±1.9 kJ/mol)

CS(=O)(=O)C1C=N1 + methane (C) -> dimethyl sulfone (CS(C)(=O)=O) + C1=NC1; broken S-C in CS(=O)(=O)C1C=N1 312.2, C-H in methane (C) 438.0; formed S-C in dimethyl sulfone (CS(C)(=O)=O) 302.3, C-H in C1=NC1 431.9; ΔH 750.2 - 734.2 = 16.0 kJ/mol

CC1=CC1C=O + ammonia (N) -> CC1=CC1N + formaldehyde (C=O); broken C-C in CC1=CC1C=O 365.6, N-H in ammonia (N) 448.6; formed C-N in CC1=CC1N 368.3, C-H in formaldehyde (C=O) 368.5; ΔH 814.2 - 736.8 = 77.4 kJ/mol

CC(=O)C=C[N+](=O)[O-] + hydrogen peroxide (OO) -> O=[N+]([O-])C=CO + acetic acid (CC(=O)O); broken C-C in CC(=O)C=C[N+](=O)[O-] 399.9, O-O in hydrogen peroxide (OO) 209.5; formed C-O in O=[N+]([O-])C=CO 496.9, C-O in acetic acid (CC(=O)O) 457.5; ΔH 609.4 - 954.4 = -345.0 kJ/mol